Computed conformers of COC(=O)CC#N (gas phase, atoms numbered as in the SMILES, hydrogens last, machine-learned potential, ±0.4 kJ/mol):

conformer,shape,relative energy (kJ/mol)
1,C1-O2-C3-O4 1°; O2-C3-C5-C6 33°,0.0
2,C1-O2-C3-O4 0°; O2-C3-C5-C6 179°,0.4
3,C1-O2-C3-O4 -177°; O2-C3-C5-C6 69°,32.7